# Bonds broken and formed, calculated (gas phase, 298.15 K, bond dissociation enthalpies in kJ/mol, from a machine-learned potential, ±2 kJ/mol)

N#Cc1cnc(CN)cn1 + Cl → NCCl + N#Cc1cnccn1: ΔH 27.5 kJ/mol
  broken: C-C in N#Cc1cnc(CN)cn1 393.1, Cl-H in Cl 431.1
  formed: C-Cl in NCCl 342.8, C-H in N#Cc1cnccn1 453.9